Vibrations (calculated, gas phase, harmonic)

**CO[C@H]1N[C@@H](O)Cc2nocc21, C7H10N2O3**

Vibrational wavenumbers, cm⁻¹: 79, 95, 129, 157, 186, 250, 279, 314, 340, 398, 413, 444, 497, 523, 580, 605, 675, 756, 812, 862, 892, 916, 934, 945, 999, 1038, 1099, 1125, 1133, 1140, 1156, 1186, 1211, 1225, 1244, 1274, 1288, 1322, 1326, 1389, 1414, 1434, 1444, 1471, 1480, 1490, 1497, 1522, 1533, 1662, 2973, 2991, 3018, 3058, 3098, 3121, 3156, 3281, 3462, 3821
Zero-point energy: 111.7 kcal/mol
Entropy at 298.15 K (vibrations below 60 cm^-1 counted as 60): 419.9 J/(mol K)
Rotational constants (GHz): 1.147, 0.931, 0.530

**C[Si](C)(CC(F)F)[C@H]1C[C@H](O)[C@H](C=O)CN1, C10H19F2NO2Si**

Vibrational wavenumbers, cm⁻¹: 14, 28, 43, 67, 86, 93, 123, 137, 152, 160, 165, 188, 202, 207, 221, 268, 272, 304, 324, 366, 376, 431, 467, 481, 505, 545, 557, 626, 664, 691, 713, 723, 751, 759, 768, 778, 818, 840, 862, 882, 899, 937, 954, 972, 980, 1029, 1072, 1074, 1108, 1118, 1134, 1144, 1148, 1209, 1214, 1230, 1238, 1267, 1280, 1291, 1296, 1298, 1344, 1353, 1369, 1388, 1393, 1411, 1421, 1424, 1442, 1456, 1460, 1464, 1467, 1472, 1474, 1492, 1503, 1764, 2928, 2931, 2978, 3012, 3020, 3027, 3028, 3040, 3047, 3070, 3085, 3093, 3106, 3107, 3109, 3112, 3123, 3518, 3788
Zero-point energy: 181.2 kcal/mol
Entropy at 298.15 K (vibrations below 60 cm^-1 counted as 60): 584.9 J/(mol K)
Rotational constants (GHz): 0.970, 0.204, 0.198

**CC(=O)COC(=O)c1cccc(N)c1, C10H11NO3**

Vibrational wavenumbers, cm⁻¹: 25, 32, 40, 96, 148, 159, 169, 224, 272, 282, 295, 322, 397, 435, 457, 476, 503, 527, 546, 570, 610, 688, 695, 766, 780, 795, 820, 886, 904, 919, 928, 991, 1006, 1014, 1049, 1090, 1100, 1132, 1142, 1186, 1250, 1281, 1304, 1326, 1346, 1355, 1382, 1395, 1459, 1472, 1487, 1501, 1530, 1639, 1655, 1673, 1775, 1782, 3050, 3090, 3124, 3153, 3168, 3175, 3193, 3199, 3231, 3573, 3677
Zero-point energy: 124.0 kcal/mol
Entropy at 298.15 K (vibrations below 60 cm^-1 counted as 60): 481.0 J/(mol K)
Rotational constants (GHz): 1.818, 0.323, 0.300

**CC(=O)CC(=O)/C=C\CN(C)C, C9H15NO2**

Vibrational wavenumbers, cm⁻¹: 42, 53, 76, 99, 142, 148, 164, 199, 234, 243, 265, 295, 351, 368, 396, 424, 464, 488, 538, 548, 596, 685, 735, 813, 868, 891, 899, 955, 976, 1019, 1026, 1052, 1066, 1078, 1124, 1146, 1186, 1198, 1205, 1231, 1260, 1306, 1316, 1334, 1397, 1399, 1422, 1445, 1455, 1462, 1473, 1480, 1491, 1493, 1506, 1508, 1519, 1685, 1742, 1765, 2938, 2956, 2961, 3034, 3038, 3056, 3086, 3087, 3131, 3133, 3137, 3139, 3161, 3163, 3181
Zero-point energy: 144.3 kcal/mol
Entropy at 298.15 K (vibrations below 60 cm^-1 counted as 60): 479.3 J/(mol K)
Rotational constants (GHz): 1.091, 0.921, 0.695

**C=C[C@H](S/C=C/CCl)C(N)=O, C7H10ClNOS**

Vibrational wavenumbers, cm⁻¹: 24, 36, 54, 78, 91, 110, 160, 196, 219, 249, 300, 349, 357, 393, 445, 457, 539, 600, 664, 698, 710, 785, 832, 852, 898, 941, 942, 983, 991, 1012, 1095, 1099, 1172, 1182, 1205, 1263, 1270, 1304, 1318, 1322, 1399, 1464, 1490, 1633, 1666, 1689, 1763, 3075, 3090, 3146, 3152, 3159, 3175, 3190, 3242, 3596, 3729
Zero-point energy: 101.3 kcal/mol
Entropy at 298.15 K (vibrations below 60 cm^-1 counted as 60): 486.3 J/(mol K)
Rotational constants (GHz): 1.276, 0.369, 0.345

**C=C[C@H](S/C=C\CCl)C(N)=O, C7H10ClNOS**

Vibrational wavenumbers, cm⁻¹: 22, 33, 43, 64, 66, 117, 203, 220, 244, 248, 294, 374, 423, 476, 488, 530, 539, 576, 646, 677, 743, 774, 786, 816, 917, 931, 951, 969, 973, 1011, 1047, 1106, 1144, 1180, 1228, 1257, 1276, 1286, 1322, 1371, 1380, 1458, 1493, 1615, 1658, 1687, 1769, 3101, 3108, 3151, 3160, 3169, 3170, 3188, 3247, 3576, 3705
Zero-point energy: 101.5 kcal/mol
Entropy at 298.15 K (vibrations below 60 cm^-1 counted as 60): 481.5 J/(mol K)
Rotational constants (GHz): 1.373, 0.459, 0.412